Computed isomers (isolated molecules, 298.15 K):

**C11H18N6OS (±3 kJ/mol)**

isomer: ΔH relative to the lowest isomer listed (kJ/mol)
CN(c1cc[nH]n1)[C@@H]1CS[C@H]2CNCN(C(N)=O)[C@H]21: 0.0
CC(=O)Nc1[nH]nnc1/N=N/[C@@H]1CC[C@H](S)C[C@@H]1C: 85.9
Cn1nccc1/N=N/[C@@]12CCS[C@@H]1C[C@@H](NN)OC2: 256.3
C=CN(C)[C@@]1(/C=C/c2ncn[nH]2)[C@H](NO)N[C@@H]1SC: 371.9
C#Cn1c(NN)nnc1OC[C@@H]1NCSCC[C@@H]1C: 386.5

**C8H13NO (±0.8 kJ/mol)**

C=C(C)[C@@H]1CC[C@@H](N)C1=O: 0.0
C=C(C)[C@@H]1CC[C@H](N)C1=O: 2.1

**C9H13Cl2N7OS2 (±1.3 kJ/mol)**

N[C@@H](NC(=O)N1[C@@H]2CNC[C@@H]2[C@H](Cl)[C@@H]1Cl)Sc1nnns1: 0.0
N[C@@H](NC(=O)N1[C@@H](Cl)[C@@H](Cl)[C@@H]2CNC[C@@H]21)Sc1nnns1: 1.8
N[C@@H](NC(=O)N1[C@@H]2CNC[C@@H]2[C@@H](Cl)[C@@H]1Cl)Sc1nnns1: 2.5
N[C@@H](NC(=O)N1[C@@H]2CNC[C@H]2[C@@H](Cl)[C@@H]1Cl)Sc1nnns1: 44.2

**C6H13NO (±0.8 kJ/mol)**

CN(C)[C@@H]1CC[C@H]1O: 0.0
CN(C)[C@@H]1CC[C@@H]1O: 0.0

**C12H17F2N3O2S2 (±1.3 kJ/mol)**

CCO[C@@H]1C[C@@](CSC2CC2)(C(F)F)[C@H]1Sc1nnon1: 0.0
CCO[C@@H]1C[C@](CSC2CC2)(C(F)F)[C@H]1Sc1nnon1: 2.4
CCO[C@@H]1C[C@@](CSC2CC2)(C(F)F)[C@@H]1Sc1nnon1: 4.3
CCO[C@@H]1C[C@](CSC2CC2)(C(F)F)[C@@H]1Sc1nnon1: 17.8

**C8H9N5O3S (±3 kJ/mol)**

CS(=O)(=O)c1nnc(NC(=O)c2cc[nH]c2)[nH]1: 0.0
COc1ncncc1S(=O)(=O)c1nc(C)n[nH]1: 71.3
NCc1c(C(N)=O)coc1OCc1nnns1: 134.3
COc1ccccc1NS(=O)(=O)c1nn[nH]n1: 182.8
CO[C@@H](Oc1ccc(NO)nn1)c1cnns1: 352.3

**C16H22N4O2 (±4 kJ/mol)**

C=CCc1nc(N)c(C(C)=O)nc1NC(=O)C1CCCCC1: 0.0
C(=C/[C@@]12CCN[C@@H]1OC[C@@H]1NCC[C@@H]12)/[C@@H]1COc2nc[nH]c21: 271.6

**C16H26N2O2S2 (±1.3 kJ/mol)**

O=C(O[C@@]12CSCC[C@H]1C[C@@H]1SCCC[C@@H]1C2)N1CCCN1: 0.0
O=C(O[C@@]12CSCC[C@@H]1C[C@@H]1SCCC[C@H]1C2)N1CCCN1: 2.4
O=C(O[C@@]12CSCC[C@@H]1C[C@H]1SCCC[C@@H]1C2)N1CCCN1: 5.9
O=C(O[C@@]12CSCC[C@H]1C[C@@H]1SCCC[C@H]1C2)N1CCCN1: 23.8